## Calculated reaction enthalpies from bond strengths (isolated molecules, 298.15 K, bond dissociation enthalpies in kJ/mol, from a machine-learned potential, ±3 kJ/mol)

COC(=O)c1cccc2cc(CO)[nH]c12 + O (water) -> COC(=O)c1cccc2cc(O)[nH]c12 + CO (methanol)
Broken: C-C in COC(=O)c1cccc2cc(CO)[nH]c12 449.5, O-H in O (water) 496.4
Formed: C-O in COC(=O)c1cccc2cc(O)[nH]c12 490.8, C-H in CO (methanol) 401.6
ΔH = 945.9 - 892.4 = 53.5 kJ/mol